## Computed geometry (isolated molecules, Å, at the energy minimum)

### O[C@@H](c1ccc2nnsc2c1)c1cnsn1, C9H6N4OS2

Rotational constants (GHz): 1.022, 0.215, 0.210

22
O[C@@H](c1ccc2nnsc2c1)c1cnsn1 C9H6N4OS2
C 0.631 0.218 -1.584
C -0.741 1.487 1.699
C -0.130 -1.015 -2.020
N -0.218 1.085 3.938
H -0.179 1.007 -3.142
C -0.246 -2.256 -1.338
C 0.440 0.477 -0.107
H 0.174 -2.494 -0.373
H -1.182 1.834 -0.403
C 0.082 0.819 2.617
C -0.567 1.320 0.320
H 2.079 -0.809 0.447
H 1.697 0.024 -1.758
C 1.280 -0.180 0.818
S -1.448 -2.465 -3.376
N -0.958 -3.157 -1.991
C 1.110 -0.023 2.176
S -1.850 2.421 2.599
N -1.187 1.889 4.091
N -0.761 -1.002 -3.180
O 0.223 1.337 -2.330
H 1.748 -0.517 2.895

### O=C(Cc1ccccc1)NO, C8H9NO2

Rotational constants (GHz): 2.362, 0.631, 0.606

20
O=C(Cc1ccccc1)NO C8H9NO2
H -2.607 -2.732 -1.161
C -2.107 -0.779 -0.363
O -3.287 -1.105 -0.348
C 1.991 0.209 1.434
C -1.597 0.517 0.232
H 2.523 -0.191 2.286
H -2.039 0.584 1.225
C 2.692 0.805 0.391
H -0.229 -1.573 -0.718
C -0.101 0.646 0.297
C 1.999 1.322 -0.698
O -1.661 -2.807 -1.392
N -1.199 -1.560 -0.987
H 2.536 1.789 -1.511
C 0.611 1.242 -0.744
H 3.770 0.866 0.427
C 0.604 0.132 1.386
H 0.074 1.643 -1.593
H 0.061 -0.329 2.202
H -2.032 1.320 -0.364

### C=COC(=O)[C@@H]1C[C@@H](/C=N/O)CN1, C8H12N2O3

Rotational constants (GHz): 1.435, 0.361, 0.315

25
C=COC(=O)[C@@H]1C[C@@H](/C=N/O)CN1 C8H12N2O3
H 2.831 1.296 -0.308
H -1.250 0.223 -0.353
H 1.000 0.052 -1.349
H -2.881 -4.484 1.719
C 0.476 1.988 -2.003
C -1.440 -3.002 1.528
C -2.681 -3.426 1.721
C 0.100 -1.259 1.304
C 1.824 1.455 0.071
H 0.203 3.014 -1.758
C -0.452 0.846 0.044
H 0.395 2.292 -4.946
H -0.579 -3.630 1.362
N 0.576 1.622 -3.218
O 0.298 2.693 -4.080
H 1.710 2.521 0.288
H -0.873 1.823 0.284
O -1.177 -1.644 1.531
C 0.733 1.014 -0.910
C 0.203 0.249 1.310
O 1.013 -2.019 1.118
N 1.603 0.674 1.293
H -0.316 0.598 2.204
H -3.494 -2.735 1.880
H 2.176 -0.160 1.266

### C=COC(=O)[C@@H]1C[C@H](/C=N/O)CN1, C8H12N2O3

Rotational constants (GHz): 1.434, 0.361, 0.315

25
C=COC(=O)[C@@H]1C[C@H](/C=N/O)CN1 C8H12N2O3
N -3.864 0.021 -0.563
H -2.209 -0.747 -1.501
C 3.639 -2.606 1.084
H -1.388 2.600 -1.278
H 4.465 -3.194 0.720
H 0.941 1.237 1.766
H 1.002 2.563 -0.476
H -5.463 -0.746 -1.132
O -4.548 -0.893 -1.379
N 0.216 2.164 0.020
C -0.620 0.060 0.776
H 3.148 -2.897 2.000
H -2.272 1.462 0.664
H 3.689 -1.192 -0.523
H -0.404 -0.890 0.284
C 3.249 -1.542 0.397
H -0.451 1.168 -1.756
C 1.802 0.273 0.104
C -1.687 0.841 -0.012
C -0.836 1.742 -0.901
O 2.191 -0.782 0.862
C 0.628 0.978 0.754
O 2.324 0.593 -0.929
H -0.941 -0.166 1.788
C -2.610 -0.045 -0.770

### C=COC(=O)[C@@H]1C[C@H](/C=N\O)CN1, C8H12N2O3

Rotational constants (GHz): 1.372, 0.411, 0.348

25
C=COC(=O)[C@@H]1C[C@H](/C=N\O)CN1 C8H12N2O3
H 1.803 3.070 -4.176
C 1.631 2.132 -2.332
C 1.417 0.985 -0.305
C -0.103 -0.217 2.241
H 1.450 1.244 -4.228
N 1.241 -0.428 1.712
C -2.405 -0.817 1.389
H -3.599 -3.204 0.100
O -2.807 -2.728 0.357
N -3.337 -1.565 0.941
H -0.768 -2.145 1.582
H 1.801 2.987 -1.697
O 1.403 0.945 -1.660
H 1.849 -1.073 -0.199
C -0.940 -1.099 1.328
H 1.881 0.285 2.035
H -0.368 -1.687 -0.705
C 1.133 -0.391 0.260
H -0.154 -0.515 3.287
C -0.323 -0.819 -0.056
H -0.861 -0.011 -0.552
H -2.763 0.103 1.836
H -0.436 0.827 2.157
C 1.626 2.143 -3.657
O 1.629 1.976 0.341

### C=C[C@@H](O/C=C/[S@@](C)=O)c1ccc([N+](=O)[O-])cc1, C12H13NO4S

Rotational constants (GHz): 0.498, 0.208, 0.167

31
C=C[C@@H](O/C=C/[S@@](C)=O)c1ccc([N+](=O)[O-])cc1 C12H13NO4S
C -2.575 -0.188 1.509
C 1.832 -1.387 1.560
H -0.057 -1.354 -4.240
H -3.126 -0.520 3.504
C 2.436 -0.200 1.941
S 0.156 0.967 -3.719
H -1.314 -0.598 3.153
H -1.628 2.172 -1.995
O -1.842 1.117 -0.283
C 0.542 -1.333 1.050
H 2.368 -2.318 1.662
O -0.644 2.146 -4.123
C -1.544 -0.091 0.419
C -1.290 1.268 -1.506
H 2.313 1.924 2.138
C 0.507 1.061 1.325
H -3.593 -0.037 1.169
C 1.799 1.027 1.831
C -0.499 -0.438 -4.630
H -1.686 -0.927 -0.277
H 0.021 -0.432 -1.708
N 3.803 -0.244 2.478
C -0.126 -0.116 0.931
C -0.428 0.457 -2.125
O 4.311 0.814 2.818
H 0.049 -2.248 0.744
C -2.321 -0.448 2.788
H -0.219 -0.301 -5.672
O 4.346 -1.336 2.552
H -0.011 2.003 1.225
H -1.580 -0.442 -4.516